Calculated vibrations (isolated molecules, harmonic)

**N#CC/C=C/F, C4H4FN**

Vibrational wavenumbers, cm⁻¹: 127, 143, 265, 310, 358, 458, 679, 806, 877, 945, 967, 1054, 1173, 1246, 1279, 1344, 1373, 1480, 1738, 2304, 3056, 3093, 3204, 3221
Zero-point energy: 45.0 kcal/mol
Entropy at 298.15 K (vibrations below 60 cm^-1 counted as 60): 326.0 J/(mol K)
Rotational constants (GHz): 8.536, 1.968, 1.615

**O=[N+]([O-])c1ccc(Cl)cc1, C6H4ClNO2**

Vibrational wavenumbers, cm⁻¹: 56, 93, 198, 276, 317, 330, 420, 477, 529, 545, 634, 687, 745, 758, 842, 866, 868, 983, 994, 1033, 1116, 1121, 1134, 1191, 1309, 1334, 1386, 1431, 1517, 1587, 1632, 1654, 3218, 3218, 3238, 3239
Zero-point energy: 58.6 kcal/mol
Entropy at 298.15 K (vibrations below 60 cm^-1 counted as 60): 373.0 J/(mol K)
Rotational constants (GHz): 3.989, 0.574, 0.502

**OB(O)[C@H]1CCCCN1B(O)O, C5H13B2NO4**

Vibrational wavenumbers, cm⁻¹: 49, 67, 75, 111, 156, 175, 264, 265, 285, 338, 375, 381, 435, 448, 460, 491, 513, 556, 594, 638, 655, 664, 755, 794, 845, 862, 924, 931, 954, 966, 1014, 1029, 1045, 1060, 1086, 1094, 1118, 1168, 1201, 1240, 1272, 1292, 1323, 1344, 1365, 1375, 1385, 1389, 1408, 1414, 1438, 1483, 1491, 1500, 1510, 1545, 2987, 3016, 3026, 3030, 3051, 3077, 3083, 3093, 3126, 3809, 3852, 3909, 3916
Zero-point energy: 130.9 kcal/mol
Entropy at 298.15 K (vibrations below 60 cm^-1 counted as 60): 456.9 J/(mol K)
Rotational constants (GHz): 1.174, 0.758, 0.599

**C=C[C@H](Cl)S/C=C/F, C5H6ClFS**

Vibrational wavenumbers, cm⁻¹: 44, 62, 82, 138, 230, 253, 277, 314, 351, 412, 476, 613, 722, 814, 836, 885, 938, 953, 962, 1010, 1140, 1157, 1211, 1230, 1253, 1317, 1331, 1459, 1673, 1689, 3118, 3153, 3180, 3197, 3223, 3249
Zero-point energy: 61.4 kcal/mol
Entropy at 298.15 K (vibrations below 60 cm^-1 counted as 60): 409.6 J/(mol K)
Rotational constants (GHz): 2.373, 0.706, 0.603

**NN[C@@H]1NC[C@H](CCCc2cnnnc2)CN1, C10H19N7**

Vibrational wavenumbers, cm⁻¹: 18, 22, 38, 54, 100, 121, 151, 174, 218, 250, 275, 307, 319, 346, 351, 370, 394, 414, 460, 490, 518, 531, 604, 651, 674, 712, 740, 768, 789, 818, 825, 857, 875, 909, 928, 938, 947, 949, 983, 985, 990, 994, 1033, 1057, 1066, 1086, 1094, 1108, 1116, 1134, 1154, 1171, 1191, 1201, 1206, 1222, 1262, 1266, 1276, 1288, 1312, 1338, 1341, 1362, 1368, 1378, 1390, 1397, 1408, 1410, 1412, 1421, 1453, 1488, 1491, 1498, 1499, 1508, 1523, 1527, 1573, 1622, 1693, 2872, 2940, 2948, 3028, 3036, 3038, 3044, 3077, 3080, 3084, 3091, 3109, 3173, 3174, 3455, 3512, 3537, 3544, 3570
Zero-point energy: 196.6 kcal/mol
Entropy at 298.15 K (vibrations below 60 cm^-1 counted as 60): 527.5 J/(mol K)
Rotational constants (GHz): 1.177, 0.195, 0.190

**NN[C@@H]1NC[C@@H](CCCc2cnnnc2)CN1, C10H19N7**

Vibrational wavenumbers, cm⁻¹: 8, 26, 38, 59, 97, 114, 138, 180, 185, 194, 220, 262, 286, 323, 368, 384, 393, 424, 428, 467, 484, 549, 561, 603, 654, 674, 739, 785, 800, 818, 834, 852, 863, 906, 924, 947, 951, 973, 985, 1001, 1016, 1050, 1060, 1078, 1078, 1094, 1106, 1129, 1137, 1154, 1168, 1181, 1193, 1202, 1222, 1242, 1254, 1276, 1296, 1308, 1328, 1332, 1338, 1347, 1367, 1375, 1379, 1392, 1395, 1407, 1415, 1429, 1467, 1477, 1484, 1492, 1499, 1505, 1511, 1514, 1569, 1622, 1681, 2923, 2948, 3006, 3012, 3022, 3023, 3031, 3045, 3058, 3080, 3084, 3088, 3171, 3197, 3450, 3469, 3513, 3526, 3567
Zero-point energy: 196.3 kcal/mol
Entropy at 298.15 K (vibrations below 60 cm^-1 counted as 60): 538.2 J/(mol K)
Rotational constants (GHz): 1.899, 0.126, 0.121